Bond dissociation enthalpies, calculated (isolated molecules, 298.15 K, ±0.5 kcal/mol):

O=C1CC([N+](=O)[O-])CN1:

| bond | radicals formed | bond dissociation enthalpy (kcal/mol) |
| --- | --- | --- |
| C-N | O=C1C[CH]CN1 + O=[N+][O-] | 57.7 |
| C-H | O=C1CC([N+](=O)[O-])[CH]N1 + [H] | 90.9 |
| C-H | O=C1C[C]([N+](=O)[O-])CN1 + [H] | 93.3 |
| C-H | O=C1[CH]C([N+](=O)[O-])CN1 + [H] | 97.4 |
| N-H | O=C1CC([N+](=O)[O-])C[N]1 + [H] | 108.0 |

O=C1CC([N+](=O)[O-])CN1Br:

| bond | radicals formed | bond dissociation enthalpy (kcal/mol) |
| --- | --- | --- |
| Br-N | O=C1CC([N+](=O)[O-])C[N]1 + [Br] | 53.6 |
| C-N | O=C1C[CH]CN1Br + O=[N+][O-] | 57.6 |
| C-H | O=C1CC([N+](=O)[O-])[CH]N1Br + [H] | 92.5 |
| C-H | O=C1C[C]([N+](=O)[O-])CN1Br + [H] | 94.3 |
| C-H | O=C1[CH]C([N+](=O)[O-])CN1Br + [H] | 97.0 |

O=C1CC([N+](=O)[O-])CN1CO:

| bond | radicals formed | bond dissociation enthalpy (kcal/mol) |
| --- | --- | --- |
| C-N | O=C1C[CH]CN1CO + O=[N+][O-] | 58.3 |
| C-H | O=C1CC([N+](=O)[O-])[CH]N1CO + [H] | 91.7 |
| C-O | [CH2]N1CC([N+](=O)[O-])CC1=O + [OH] | 92.0 |
| C-H | O=C1CC([N+](=O)[O-])CN1[CH]O + [H] | 92.8 |
| C-H | O=C1C[C]([N+](=O)[O-])CN1CO + [H] | 94.2 |
| C-N | O=C1CC([N+](=O)[O-])C[N]1 + [CH2]O | 96.5 |
| C-H | O=C1[CH]C([N+](=O)[O-])CN1CO + [H] | 97.3 |
| O-H | [O]CN1CC([N+](=O)[O-])CC1=O + [H] | 107.0 |

O=C1CC([N+](=O)[O-])CN1Cc1ccccc1:

| bond | radicals formed | bond dissociation enthalpy (kcal/mol) |
| --- | --- | --- |
| C-N | O=C1C[CH]CN1Cc1ccccc1 + O=[N+][O-] | 58.8 |
| C-N | O=C1CC([N+](=O)[O-])C[N]1 + [CH2]c1ccccc1 | 84.4 |
| C-H | O=C1CC([N+](=O)[O-])CN1[CH]c1ccccc1 + [H] | 87.2 |
| C-H | O=C1CC([N+](=O)[O-])[CH]N1Cc1ccccc1 + [H] | 90.7 |
| C-H | O=C1C[C]([N+](=O)[O-])CN1Cc1ccccc1 + [H] | 93.9 |
| C-H | O=C1[CH]C([N+](=O)[O-])CN1Cc1ccccc1 + [H] | 97.2 |
| C-C | [CH2]N1CC([N+](=O)[O-])CC1=O + [c]1ccccc1 | 97.6 |
| C-H | O=C1CC([N+](=O)[O-])CN1Cc1[c]cccc1 + [H] | 112.9 |
| C-H | O=C1CC([N+](=O)[O-])CN1Cc1c[c]ccc1 + [H] | 113.0 |
| C-H | O=C1CC([N+](=O)[O-])CN1Cc1cc[c]cc1 + [H] | 113.0 |